Calculated electron affinities of radicals (isolated molecules, 298.15 K, machine-learned potential, ±2 kJ/mol)

| radical | anion | electron affinity (kJ/mol) |
| --- | --- | --- |
| O=C(O)[C]1COC(CO)C1 | O=C(O)[C-]1COC(CO)C1 | 185.1 |
| [CH2]C(=O)Oc1ccc(Br)nc1 | [CH2-]C(=O)Oc1ccc(Br)nc1 | 245.1 |
| CC1(C([O])=O)CCCCCC1 | CC1(C(=O)[O-])CCCCCC1 | 330.7 |
| [O]C(=O)C1COC(CO)C1 | O=C([O-])C1COC(CO)C1 | 360.4 |